Bond dissociation enthalpies, computed (gas phase, 298.15 K, ±0.5 kcal/mol):

**CN=C(CCCO)C(C)(C)C**

{"bond": "C-N", "radicals_formed": "[CH3] (methyl radical) + CC(C)(C)C(=[N])CCCO", "bond_dissociation_enthalpy_kcal_per_mol": 70.3}
{"bond": "C-C", "radicals_formed": "CN=[C]C(C)(C)C + [CH2]CCO", "bond_dissociation_enthalpy_kcal_per_mol": 84.5}
{"bond": "C-C", "radicals_formed": "[CH2]C(=NC)C(C)(C)C + [CH2]CO", "bond_dissociation_enthalpy_kcal_per_mol": 79.3}
{"bond": "C-C", "radicals_formed": "[CH2]CC(=NC)C(C)(C)C + [CH2]O", "bond_dissociation_enthalpy_kcal_per_mol": 86.7}
{"bond": "C-O", "radicals_formed": "[CH2]CCC(=NC)C(C)(C)C + [OH] (hydroxyl radical)", "bond_dissociation_enthalpy_kcal_per_mol": 94.5}
{"bond": "C-C", "radicals_formed": "CN=[C]CCCO + C[C](C)C (tert-butyl radical)", "bond_dissociation_enthalpy_kcal_per_mol": 80.5}
{"bond": "C-C", "radicals_formed": "CN=C(CCCO)[C](C)C + [CH3] (methyl radical)", "bond_dissociation_enthalpy_kcal_per_mol": 75.8}
{"bond": "C-H", "radicals_formed": "[CH2]N=C(CCCO)C(C)(C)C + [H] (hydrogen atom)", "bond_dissociation_enthalpy_kcal_per_mol": 87.5}
{"bond": "C-H", "radicals_formed": "CN=C([CH]CCO)C(C)(C)C + [H] (hydrogen atom)", "bond_dissociation_enthalpy_kcal_per_mol": 90.9}
{"bond": "C-H", "radicals_formed": "CN=C(C[CH]CO)C(C)(C)C + [H] (hydrogen atom)", "bond_dissociation_enthalpy_kcal_per_mol": 99.7}
{"bond": "C-H", "radicals_formed": "CN=C(CC[CH]O)C(C)(C)C + [H] (hydrogen atom)", "bond_dissociation_enthalpy_kcal_per_mol": 95.0}
{"bond": "O-H", "radicals_formed": "CN=C(CCC[O])C(C)(C)C + [H] (hydrogen atom)", "bond_dissociation_enthalpy_kcal_per_mol": 105.3}
{"bond": "C-H", "radicals_formed": "[CH2]C(C)(C)C(CCCO)=NC + [H] (hydrogen atom)", "bond_dissociation_enthalpy_kcal_per_mol": 101.7}

**C#CCC(O)CC(=O)CC**

{"bond": "C-C", "radicals_formed": "[C]#C + [CH2]C(O)CC(=O)CC", "bond_dissociation_enthalpy_kcal_per_mol": 126.9}
{"bond": "C-C", "radicals_formed": "C#C[CH2] + CCC(=O)C[CH]O", "bond_dissociation_enthalpy_kcal_per_mol": 77.5}
{"bond": "C-O", "radicals_formed": "C#CC[CH]CC(=O)CC + [OH] (hydroxyl radical)", "bond_dissociation_enthalpy_kcal_per_mol": 99.3}
{"bond": "C-C", "radicals_formed": "C#CC[CH]O + [CH2]C(=O)CC", "bond_dissociation_enthalpy_kcal_per_mol": 84.3}
{"bond": "C-C", "radicals_formed": "C#CCC([CH2])O + CC[C]=O", "bond_dissociation_enthalpy_kcal_per_mol": 86.9}
{"bond": "C-C", "radicals_formed": "C#CCC(O)C[C]=O + [CH2]C (ethyl radical)", "bond_dissociation_enthalpy_kcal_per_mol": 85.5}
{"bond": "C-C", "radicals_formed": "C#CCC(O)CC([CH2])=O + [CH3] (methyl radical)", "bond_dissociation_enthalpy_kcal_per_mol": 85.5}
{"bond": "C-H", "radicals_formed": "[C]#CCC(O)CC(=O)CC + [H] (hydrogen atom)", "bond_dissociation_enthalpy_kcal_per_mol": 133.2}
{"bond": "C-H", "radicals_formed": "C#C[CH]C(O)CC(=O)CC + [H] (hydrogen atom)", "bond_dissociation_enthalpy_kcal_per_mol": 90.5}
{"bond": "C-H", "radicals_formed": "C#CC[C](O)CC(=O)CC + [H] (hydrogen atom)", "bond_dissociation_enthalpy_kcal_per_mol": 94.3}
{"bond": "O-H", "radicals_formed": "C#CCC([O])CC(=O)CC + [H] (hydrogen atom)", "bond_dissociation_enthalpy_kcal_per_mol": 108.9}
{"bond": "C-H", "radicals_formed": "C#CCC(O)[CH]C(=O)CC + [H] (hydrogen atom)", "bond_dissociation_enthalpy_kcal_per_mol": 94.4}
{"bond": "C-H", "radicals_formed": "C#CCC(O)CC(=O)[CH]C + [H] (hydrogen atom)", "bond_dissociation_enthalpy_kcal_per_mol": 91.2}
{"bond": "C-H", "radicals_formed": "C#CCC(O)CC(=O)C[CH2] + [H] (hydrogen atom)", "bond_dissociation_enthalpy_kcal_per_mol": 101.8}

**CC(CO)C[N+](=O)[O-]**

{"bond": "C-C", "radicals_formed": "[CH3] (methyl radical) + O=[N+]([O-])C[CH]CO", "bond_dissociation_enthalpy_kcal_per_mol": 90.2}
{"bond": "C-C", "radicals_formed": "C[CH]C[N+](=O)[O-] + [CH2]O", "bond_dissociation_enthalpy_kcal_per_mol": 86.7}
{"bond": "C-O", "radicals_formed": "[CH2]C(C)C[N+](=O)[O-] + [OH] (hydroxyl radical)", "bond_dissociation_enthalpy_kcal_per_mol": 95.8}
{"bond": "C-C", "radicals_formed": "C[CH]CO + [CH2][N+](=O)[O-]", "bond_dissociation_enthalpy_kcal_per_mol": 91.3}
{"bond": "C-H", "radicals_formed": "[CH2]C(CO)C[N+](=O)[O-] + [H] (hydrogen atom)", "bond_dissociation_enthalpy_kcal_per_mol": 103.3}
{"bond": "C-H", "radicals_formed": "C[C](CO)C[N+](=O)[O-] + [H] (hydrogen atom)", "bond_dissociation_enthalpy_kcal_per_mol": 96.5}
{"bond": "C-H", "radicals_formed": "CC([CH]O)C[N+](=O)[O-] + [H] (hydrogen atom)", "bond_dissociation_enthalpy_kcal_per_mol": 96.2}
{"bond": "O-H", "radicals_formed": "CC(C[O])C[N+](=O)[O-] + [H] (hydrogen atom)", "bond_dissociation_enthalpy_kcal_per_mol": 106.5}
{"bond": "C-H", "radicals_formed": "CC([CH][N+](=O)[O-])CO + [H] (hydrogen atom)", "bond_dissociation_enthalpy_kcal_per_mol": 97.8}
{"bond": "C-N", "radicals_formed": "[CH2]C(C)CO + O=[N+][O-]", "bond_dissociation_enthalpy_kcal_per_mol": 63.5}